## Calculated conformers (gas phase, atoms numbered as in the SMILES, hydrogens last, ±0.1 kcal/mol)

### C=Cc1cc(C=C)nc(CC)c1

| conformer | shape | ΔE (kcal/mol) |
| --- | --- | --- |
| 1 | C1-C2-C3-C4 -9°; C4-C5-C6-C7 179°; N8-C9-C10-C11 -74° | 0.00 |
| 2 | C1-C2-C3-C4 -180°; C4-C5-C6-C7 -179°; N8-C9-C10-C11 71° | 0.02 |
| 3 | C1-C2-C3-C4 180°; C4-C5-C6-C7 -7°; N8-C9-C10-C11 -72° | 0.68 |

### C=Cc1cc(CN)nc(C(=O)O)c1

| conformer | shape | ΔE (kcal/mol) |
| --- | --- | --- |
| 1 | C1-C2-C3-C4 6°; C4-C5-C6-N7 16°; C5-C6-N7-H20 76°; N8-C9-C10-O11 180°; C9-C10-O12-H22 0°; hydrogen bond O12-H···N8 1.97 Å | 0.00 |
| 2 | C1-C2-C3-C4 -176°; C4-C5-C6-N7 -119°; C5-C6-N7-H20 61°; N8-C9-C10-O11 -179°; C9-C10-O12-H22 0°; hydrogen bond O12-H···N8 1.98 Å | 0.46 |
| 3 | C1-C2-C3-C4 -169°; C4-C5-C6-N7 115°; C5-C6-N7-H20 57°; N8-C9-C10-O11 179°; C9-C10-O12-H22 0°; hydrogen bond O12-H···N8 1.98 Å | 0.47 |
| 4 | C1-C2-C3-C4 -177°; C4-C5-C6-N7 -175°; C5-C6-N7-H20 58°; N8-C9-C10-O11 180°; C9-C10-O12-H22 0°; hydrogen bond O12-H···N8 1.96 Å | 0.78 |
| 5 | C1-C2-C3-C4 -178°; C4-C5-C6-N7 -108°; C5-C6-N7-H20 -59°; N8-C9-C10-O11 -179°; C9-C10-O12-H22 0°; hydrogen bond O12-H···N8 1.98 Å | 1.06 |

### C=Cc1cc(CO)cc(S(C)(=O)=O)n1

| conformer | shape | ΔE (kcal/mol) |
| --- | --- | --- |
| 1 | C1-C2-C3-C4 176°; C4-C5-C6-O7 2°; C5-C6-O7-H21 -179°; C8-C9-S10-C11 132° | 0.00 |
| 2 | C1-C2-C3-C4 177°; C4-C5-C6-O7 -163°; C5-C6-O7-H21 67°; C8-C9-S10-C11 133° | 0.46 |
| 3 | C1-C2-C3-C4 -8°; C4-C5-C6-O7 -157°; C5-C6-O7-H21 66°; C8-C9-S10-C11 133° | 1.16 |
| 4 | C1-C2-C3-C4 6°; C4-C5-C6-O7 166°; C5-C6-O7-H21 173°; C8-C9-S10-C11 132° | 1.68 |

### C=Cc1cc(NC(C)=O)cc(C2CC2)n1

| conformer | shape | ΔE (kcal/mol) |
| --- | --- | --- |
| 1 | C1-C2-C3-C4 0°; C4-C5-N6-C7 2°; C5-N6-C7-C8 177°; C10-C11-C12-C13 146° | 0.00 |
| 2 | C1-C2-C3-C4 -180°; C4-C5-N6-C7 -179°; C5-N6-C7-C8 178°; C10-C11-C12-C13 -35° | 0.80 |
| 3 | C1-C2-C3-C4 -180°; C4-C5-N6-C7 -2°; C5-N6-C7-C8 -178°; C10-C11-C12-C13 35° | 1.45 |
| 4 | C1-C2-C3-C4 4°; C4-C5-N6-C7 -3°; C5-N6-C7-C8 -176°; C10-C11-C12-C13 34° | 2.01 |

### C=Cc1cc(S(C)(=O)=O)cc(Br)n1

| conformer | shape | ΔE (kcal/mol) |
| --- | --- | --- |
| 1 | C1-C2-C3-C4 -179°; C4-C5-S6-C7 91° | 0.00 |
| 2 | C1-C2-C3-C4 7°; C4-C5-S6-C7 92° | 0.81 |

### C=Cc1cc(S)nc(S(C)(=O)=O)c1

| conformer | shape | ΔE (kcal/mol) |
| --- | --- | --- |
| 1 | C1-C2-C3-C4 -173°; C4-C5-S6-H18 177°; N7-C8-S9-C10 -52° | 0.00 |
| 2 | C1-C2-C3-C4 3°; C4-C5-S6-H18 -176°; N7-C8-S9-C10 51° | 0.44 |
| 3 | C1-C2-C3-C4 -17°; C4-C5-S6-H18 177°; N7-C8-S9-C10 -51° | 0.45 |